Calculated positions (Å) and forces (eV/Å, ±0.009), one bond to hydrogen stretched or pressed. Atoms in the order of the SMILES, hydrogens last

molecule                bond    relaxed length (Å)  length (Å)  force on H, away from its neighbour (eV/Å)  energy above the relaxed shape (eV)
NC(=O)/C(O)=C\C(=O)CCF  C9–H17  1.091               1.005       3.694                                       0.149
OC/C=N\Cc1cccs1         C3–H14  1.087               1.305       -3.942                                      0.528

NC(=O)/C(O)=C\C(=O)CCF

atom  x (Å)   y (Å)   z (Å)   Fx (eV/Å)  Fy (eV/Å)  Fz (eV/Å)
N1    0.853   1.700   -1.899  -0.035     0.028      -0.012
C2    1.913   0.929   -1.694  -0.012     0.003      0.008
O3    2.989   1.039   -2.274  0.025      -0.009     0.000
C4    1.836   -0.190  -0.664  0.025      -0.001     -0.008
O5    3.002   -0.826  -0.619  -0.005     0.011      -0.010
C6    0.845   -0.612  0.159   -0.023     -0.006     -0.006
C7    -0.518  -0.133  0.343   -0.011     0.070      0.033
O8    -1.056  0.792   -0.261  0.013      0.015      -0.017
C9    -1.305  -0.884  1.391   0.068      3.376      0.856
C10   -2.712  -0.356  1.536   0.012      0.081      0.033
F11   -3.358  -1.090  2.521   0.006      -0.013     -0.006
H12   -0.009  1.537   -1.378  0.014      0.000      -0.007
H13   0.938   2.431   -2.584  0.002      -0.023     0.015
H14   3.554   -0.358  -1.283  0.000      -0.005     0.003
H15   1.121   -1.451  0.786   0.006      -0.005     0.010
H16   -0.777  -0.812  2.345   0.003      0.073      0.014
H17   -1.322  -1.859  1.149   -0.072     -3.584     -0.892
H18   -3.276  -0.461  0.612   0.000      -0.006     -0.004
H19   -2.718  0.689   1.836   -0.015     0.000      -0.007

OC/C=N\Cc1cccs1

atom  x (Å)   y (Å)   z (Å)   Fx (eV/Å)  Fy (eV/Å)  Fz (eV/Å)
O1    -2.216  0.014   -0.460  0.024      -0.026     -0.051
C2    -1.455  -0.189  -1.641  -0.209     0.170      -0.020
C3    -0.632  1.039   -1.952  -1.344     2.770      -1.388
N4    0.599   1.252   -1.702  -0.522     0.105      -0.186
C5    1.381   0.192   -1.053  0.015      -0.056     0.045
C6    1.030   0.064   0.398   -0.005     -0.002     0.032
C7    0.591   -1.049  1.065   0.005      0.016      -0.021
C8    0.315   -0.803  2.439   0.010      0.028      0.013
C9    0.550   0.497   2.786   -0.005     -0.029     -0.018
S10   1.102   1.421   1.455   0.004      -0.006     -0.007
H11   -1.598  0.048   0.276   0.010      0.002      0.012
H12   -0.833  -1.082  -1.560  0.045      0.034      -0.010
H13   -2.177  -0.350  -2.439  0.010      -0.005     0.001
H14   -1.291  2.035   -2.479  1.971      -3.015     1.602
H15   1.242   -0.782  -1.525  -0.002     0.004      -0.002
H16   2.430   0.461   -1.164  -0.004     0.011      -0.012
H17   0.471   -2.010  0.585   -0.001     0.000      -0.002
H18   -0.040  -1.550  3.131   -0.005     -0.007     0.002
H19   0.420   0.960   3.749   0.001      0.005      0.008